Calculated geometry (isolated molecules, Å, at the energy minimum)

13
C2H5BFNO3
C -0.206 0.601 0.076
F -0.872 -1.292 -1.196
B 0.315 -0.257 1.304
H 0.840 -0.324 -1.613
H 0.374 1.520 -0.006
O 0.186 -1.607 1.395
C -0.166 -0.106 -1.254
H -1.242 0.895 0.271
O -0.152 1.588 -2.711
H -0.265 -1.990 0.640
H 1.151 -0.167 3.044
O 0.904 0.418 2.325
N -0.867 0.721 -2.276
SMILES: O=N[C@H](F)CB(O)O

51
C16H30N4O
H 0.682 1.541 -2.833
C -2.507 0.845 4.859
C -0.300 -1.483 -0.050
H -1.013 0.037 -3.657
H 1.187 -3.124 -3.158
C 0.890 0.942 -1.940
H 1.040 -2.570 -4.831
H -1.103 -2.901 -2.908
C -0.453 -0.246 0.836
H -3.163 1.708 5.036
C 1.414 -1.001 -3.369
H 1.603 -1.441 -0.800
C 3.237 0.363 -2.695
H -0.798 1.986 5.069
H 2.565 0.526 -0.658
H -0.007 -2.302 0.611
H 3.163 0.959 -3.618
H 2.016 1.352 2.282
C 1.005 0.953 2.352
C -0.862 -0.737 -2.902
N 0.652 -1.450 -1.135
C -1.324 1.726 3.092
C 2.384 1.019 -1.614
H -0.923 0.567 0.272
H 4.284 0.349 -2.390
H 0.309 1.369 -1.123
C 0.495 -0.509 -2.241
H -1.980 2.613 3.057
C -2.117 0.564 2.461
H 0.943 0.351 3.262
H -2.727 0.942 1.640
H 1.290 -0.281 -4.198
H -1.293 -1.730 -0.427
H -4.052 0.215 3.446
H 3.385 -1.468 -3.597
N -1.336 -0.542 1.927
H -1.702 -0.681 -2.211
C 0.804 -2.329 -3.794
C -0.717 -2.124 -3.566
H -0.165 2.521 1.454
H -2.831 -1.006 3.759
N 2.792 -1.015 -2.915
C 0.004 2.094 2.445
H 2.689 2.061 -1.501
H -0.871 -1.068 2.655
H -1.279 -2.175 -4.497
N -1.161 1.259 4.466
C -2.991 0.063 3.632
H 0.455 2.888 3.046
O 0.870 0.130 1.202
H -2.483 0.243 5.765
SMILES: C1CN[C@H]2CCC[C@]2(NC[C@H]2N[C@H]3CCN[C@H]3CCO2)C1

51
C16H30N4O
N -0.506 1.024 0.176
H 3.447 -2.018 -0.976
C -3.072 3.263 -0.575
H -4.092 1.835 0.477
O 0.106 -0.661 -1.983
H 2.072 -0.452 -1.403
C -1.644 3.517 -1.050
N 2.271 -4.604 -0.949
H 0.940 1.922 2.195
H -3.741 3.176 -1.430
C 1.191 -3.608 -0.889
C 3.194 -2.577 -0.074
C 0.876 -2.997 -2.249
C 1.683 -2.578 0.152
H -0.801 -1.983 -3.156
H 0.205 -1.200 0.697
H 1.759 -2.515 -2.678
H 1.509 -3.010 1.140
H -3.122 1.056 3.061
C -0.818 2.240 0.928
C -0.913 1.096 3.060
H 0.806 1.662 -1.392
H 3.589 -4.551 0.696
H -1.608 4.469 -1.582
C 1.079 -0.409 -0.948
H -0.997 -2.322 -1.439
H -2.497 3.072 1.917
H -3.402 4.125 0.025
C -2.282 2.139 1.367
H 2.482 -4.829 -1.910
H -1.365 2.738 -1.763
H -0.188 3.141 2.777
H -0.858 4.379 0.770
C -2.291 0.985 2.359
H -1.250 0.850 -0.491
H 0.370 3.641 -0.247
H 4.364 -4.263 -0.857
H -1.016 1.370 4.109
C -0.117 2.170 2.281
H 0.273 -4.079 -0.525
C 3.467 -4.062 -0.273
H 0.606 -3.815 -2.923
H 3.732 -2.139 0.765
N 1.066 -1.272 0.178
N -3.137 2.021 0.200
H 1.556 1.334 0.180
H -0.393 0.141 3.025
H -2.381 0.044 1.819
C 0.774 1.013 -0.508
C -0.277 -2.004 -2.202
C -0.652 3.525 0.118
SMILES: C1CN[C@H]2CCC[C@]2(NC[C@H]2N[C@@H]3CCN[C@@H]3CCO2)C1